Computed bonds broken and formed (isolated molecules, 298.15 K, bond dissociation enthalpies in kJ/mol, machine-learned potential, ±2 kJ/mol):

O=Cc1cccc(C(=O)NCO)c1 + C → CC(=O)NCO + O=Cc1ccccc1
Broken: C-C in O=Cc1cccc(C(=O)NCO)c1 430, C-H in C 438
Formed: C-C in CC(=O)NCO 376, C-H in O=Cc1ccccc1 472
ΔH = 868 - 848 = 20 kJ/mol